Calculated bonds broken and formed (gas phase, 298.15 K, bond dissociation enthalpies in kcal/mol, machine-learned potential, ±0.6 kcal/mol)

C#Cc1ccc2cc(SC)oc2c1 + hydrogen chloride (Cl) → CSc1cc2ccc(Cl)cc2o1 + acetylene (C#C)
Broken: C-C in C#Cc1ccc2cc(SC)oc2c1 140.1, Cl-H in hydrogen chloride (Cl) 103.0
Formed: C-Cl in CSc1cc2ccc(Cl)cc2o1 96.7, C-H in acetylene (C#C) 133.2
ΔH = 243.1 - 229.9 = 13.2 kcal/mol